## Calculated geometry (isolated molecules, Å, at the energy minimum)

19
C6H9NOS2
C 2.0277 0.0164 -0.2865
H -2.7362 0.2383 -0.7310
N 0.9527 0.5158 2.0472
C -1.2897 -1.0552 0.1300
O -0.5396 -1.8328 -0.4134
H 1.4095 -0.7518 -0.7528
H 2.7684 1.9986 -0.7746
C 1.4517 0.2998 1.0264
S 0.5264 2.1501 -1.3687
S -0.8032 0.7508 -2.0038
C -1.6722 0.2823 -0.4844
H -1.7802 -2.3772 1.7296
H 2.4529 0.9531 -2.1639
H -1.5459 1.0772 0.2510
H -1.4368 -0.7006 2.2092
H 3.0290 -0.3930 -0.1516
H -2.9824 -1.0851 1.4542
C 2.0896 1.2477 -1.1820
C -1.9217 -1.3342 1.4651

Structure: CC(=O)CSSCCC#N

28
C5H14O7P2
C 0.8308 -2.1950 0.9868
H 2.8696 0.2650 2.3168
H 0.4089 -2.4220 0.0084
C 1.6820 -0.9294 0.9409
P -1.2793 0.2112 -0.9775
H 1.4408 -3.0443 1.2947
C 2.2717 -0.6476 2.3211
O -2.1678 -0.0755 0.1521
H 1.4030 1.1804 0.5485
C 2.8010 -1.0807 -0.0848
H -2.2577 -0.3108 -2.7588
H -2.9089 4.2267 -1.4852
H 3.4335 -1.9305 0.1721
H 3.4284 -0.1882 -0.1127
H 0.0037 0.3794 1.3105
H -3.5023 1.3422 0.1136
H 0.0083 -2.0889 1.6952
H 1.4875 -0.5413 3.0719
O -1.5153 1.7421 -1.4373
O 0.2424 0.0940 -0.7337
O -3.7473 2.1463 -0.3876
O -3.0041 3.6123 -2.2181
P -3.0414 2.1152 -1.7844
H 2.3961 -1.2458 -1.0819
O -1.4612 -0.6162 -2.2833
O -3.5529 1.2059 -2.8008
C 0.8123 0.2660 0.5886
H 2.9183 -1.4705 2.6247

Structure: CC(C)(C)CO[P@](=O)(O)OP(=O)(O)O

23
C7H11NO4
C -2.0508 1.1515 -0.5284
O -0.9683 -0.3808 -2.0633
O -0.3478 -0.2182 2.5357
H 3.0394 -1.0035 -1.6699
H 1.5063 -0.2280 3.2373
O 2.2168 0.8718 -0.1096
H -3.0291 0.8313 -0.1640
C -1.8146 0.4452 -1.8412
N 1.5344 -0.8164 1.2371
H -2.1400 2.2169 -0.7465
C 2.2341 -1.3389 -1.0249
H 0.0220 1.2106 0.2225
H -2.2205 -0.1876 1.8083
H -2.4898 0.3472 -3.5779
H 1.3152 -1.3950 -1.6089
H 1.3529 -1.8026 1.2981
H 1.2303 1.0475 2.0194
C -0.9736 0.8666 0.4648
O -2.6976 0.8467 -2.7785
H 2.4624 -2.3260 -0.6273
C -1.2266 0.1665 1.5690
C 2.0145 -0.3173 0.0568
C 1.0302 0.0125 2.2914

Structure: CC(=O)NCO/C=C/CC(=O)O

30
C12H13NO3S
C 1.6901 -0.3831 -2.0549
C -0.5533 0.9993 1.4184
H -1.8884 -0.5992 0.7420
H 1.6585 0.4192 -0.0748
O 1.0889 1.5931 3.1306
H -0.8104 -2.1239 -3.5060
C 1.0165 -1.1013 -3.0415
H 0.9285 -1.3705 -5.1718
C 1.6617 -1.3880 -4.3673
O -0.3434 -2.5455 1.8589
H 1.0609 -1.0117 3.4672
H -1.1567 3.7776 2.0518
N 0.5252 -0.5979 2.7210
H -1.8501 -1.7030 -1.3159
O -2.4490 0.6868 3.2472
C -0.2651 -1.5684 -2.7540
H 2.6853 -0.0078 -2.2545
C -1.5366 3.1362 2.8455
H -0.2037 1.7460 0.7081
H 2.1250 -2.3752 -4.3644
H -0.7636 2.9256 3.5790
S -2.1295 1.6048 2.1305
C -0.2286 -1.3518 1.8336
C -0.8558 -1.3285 -1.5197
C 1.1032 -0.1392 -0.8191
C -0.8213 -0.3831 0.8090
C 0.4613 0.7610 2.5224
H -2.4060 3.5934 3.3118
C -0.1800 -0.6067 -0.5397
H 2.4364 -0.6581 -4.5934

Structure: Cc1ccc([C@H]2C(=O)NC(=O)[C@@H]2[S@](C)=O)cc1